Computed conformers (gas phase, atoms numbered as in the SMILES, hydrogens last, ±0.004 eV):

CC(=O)/C(=C\c1ccccc1Cl)c1cnccn1:

conformer: shape | ΔE (eV)
1: C1-C2-C4-C5 -64°; C4-C5-C6-C7 -43°; C2-C4-C13-C14 -1° | 0.000
2: C1-C2-C4-C5 -73°; C4-C5-C6-C7 -40°; C2-C4-C13-C14 152° | 0.007
3: C1-C2-C4-C5 -108°; C4-C5-C6-C7 -47°; C2-C4-C13-C14 -156° | 0.064
4: C1-C2-C4-C5 -128°; C4-C5-C6-C7 41°; C2-C4-C13-C14 -154° | 0.088

CO[C@H]1C[C@H]1/C=C\C(F)(F)F:

1: C1-O2-C3-C4 -156°; C4-C5-C6-C7 -144°; C6-C7-C8-F9 -13° | 0.000
2: C1-O2-C3-C4 83°; C4-C5-C6-C7 -137°; C6-C7-C8-F9 -4° | 0.039

CO[C@H]1C[C@@H]1/C=C/C(F)(F)F:

1: C1-O2-C3-C4 -154°; C4-C5-C6-C7 -9°; C6-C7-C8-F9 -122° | 0.000
2: C1-O2-C3-C4 83°; C4-C5-C6-C7 14°; C6-C7-C8-F9 119° | 0.025
3: C1-O2-C3-C4 -152°; C4-C5-C6-C7 -74°; C6-C7-C8-F9 -118° | 0.048
4: C1-O2-C3-C4 82°; C4-C5-C6-C7 -91°; C6-C7-C8-F9 0° | 0.055

CO[C@H]1C[C@@H]1/C=C\C(F)(F)F:

1: C1-O2-C3-C4 -150°; C4-C5-C6-C7 154°; C6-C7-C8-F9 58° | 0.000
2: C1-O2-C3-C4 -152°; C4-C5-C6-C7 149°; C6-C7-C8-F9 -179° | 0.000
3: C1-O2-C3-C4 82°; C4-C5-C6-C7 144°; C6-C7-C8-F9 -58° | 0.047
4: C1-O2-C3-C4 83°; C4-C5-C6-C7 143°; C6-C7-C8-F9 -124° | 0.066
5: C1-O2-C3-C4 83°; C4-C5-C6-C7 -10°; C6-C7-C8-F9 -55° | 0.175

Cc1ccc(O[C@H](SCC#N)c2nnsn2)cc1CO:

1: C4-C5-O6-C7 -68°; C5-O6-C7-S8 -75°; O6-C7-S8-C9 90°; C7-S8-C9-C10 -112°; O6-C7-C12-N13 -119°; hydrogen bond O20-H···N11 2.05 Å | 0.000
2: C4-C5-O6-C7 177°; C5-O6-C7-S8 -73°; O6-C7-S8-C9 -71°; C7-S8-C9-C10 -85°; O6-C7-C12-N13 31° | 0.036
3: C4-C5-O6-C7 -2°; C5-O6-C7-S8 -166°; O6-C7-S8-C9 61°; C7-S8-C9-C10 58°; O6-C7-C12-N13 -131° | 0.063
4: C4-C5-O6-C7 -179°; C5-O6-C7-S8 -168°; O6-C7-S8-C9 63°; C7-S8-C9-C10 59°; O6-C7-C12-N13 -128° | 0.064
5: C4-C5-O6-C7 6°; C5-O6-C7-S8 -169°; O6-C7-S8-C9 -54°; C7-S8-C9-C10 -179°; O6-C7-C12-N13 -139° | 0.101

CC#CCCOC(F)(F)F:

1: C3-C4-C5-O6 180°; C4-C5-O6-C7 180°; C5-O6-C7-F8 60° | 0.000
2: C3-C4-C5-O6 -176°; C4-C5-O6-C7 -103°; C5-O6-C7-F8 175° | 0.025
3: C3-C4-C5-O6 -176°; C4-C5-O6-C7 -102°; C5-O6-C7-F8 -63° | 0.025
4: C3-C4-C5-O6 66°; C4-C5-O6-C7 -173°; C5-O6-C7-F8 -58° | 0.033
5: C3-C4-C5-O6 62°; C4-C5-O6-C7 101°; C5-O6-C7-F8 -177° | 0.066